Distorted molecules, computed positions (Å) and forces (eV/Å, ±0.009). Atoms in the order of the SMILES, hydrogens last

# CC(C)c1ccc(ON=O)cc1

Energy above the relaxed shape: 0.437 eV

Positions:
C1 2.396 0.430 1.245
C2 0.969 0.938 1.357
C3 0.360 0.672 2.694
C4 0.102 0.364 0.216
C5 -0.120 -0.944 0.083
C6 -0.908 -1.466 -0.964
C7 -1.539 -0.613 -1.838
O8 -2.329 -1.033 -2.878
N9 -1.681 -2.060 -3.612
O10 -2.440 -2.491 -4.480
C11 -1.330 0.777 -1.726
C12 -0.499 1.263 -0.699
H13 2.374 -0.629 1.347
H14 2.841 0.619 0.268
H15 3.003 0.837 2.048
H16 0.997 2.045 1.216
H17 -0.632 1.033 2.753
H18 0.988 1.094 3.466
H19 0.277 -0.424 2.829
H20 0.330 -1.656 0.775
H21 -1.144 -2.529 -1.038
H22 -1.762 1.455 -2.442
H23 -0.334 2.296 -0.630

Forces:
C1 -0.186 0.265 -0.042
C2 -0.136 1.024 -1.680
C3 0.559 -1.530 0.196
C4 0.493 3.462 0.488
C5 -0.385 -2.998 -0.534
C6 -0.505 -0.579 0.446
C7 0.877 1.534 0.254
O8 -0.329 -0.489 -0.366
N9 -2.513 -1.336 -2.705
O10 2.432 1.420 2.780
C11 0.719 -0.221 0.768
C12 -0.823 -2.066 -0.664
H13 0.152 -1.008 0.241
H14 -0.026 0.300 0.139
H15 0.215 0.087 -0.053
H16 -0.086 -0.643 -0.029
H17 -0.951 0.637 0.152
H18 -0.035 0.020 0.363
H19 0.209 0.440 0.226
H20 -0.125 0.170 -0.148
H21 0.358 0.279 0.094
H22 -0.161 0.023 -0.103
H23 0.248 1.209 0.177

Bond to hydrogen, length, relaxed length, force on H away from its neighbour:
C1–H13 1.064 1.090 1.023
C1–H14 1.090 1.089 -0.083
C1–H15 1.086 1.090 0.114
C2–H16 1.116 1.093 -0.636
C3–H17 1.057 1.089 1.118
C3–H18 1.081 1.090 0.247
C3–H19 1.107 1.091 -0.424
C5–H20 1.090 1.083 -0.257
C6–H21 1.091 1.082 -0.356
C11–H22 1.077 1.081 0.148
C12–H23 1.048 1.082 1.242

# CC(C)CC(=O)C(=O)Cc1ccccc1

Energy above the relaxed shape: 0.546 eV

Positions:
C1 -2.576 -0.437 2.346
C2 -1.373 -0.106 1.472
C3 -1.782 0.722 0.254
C4 -0.303 0.643 2.350
C5 0.939 0.923 1.516
O6 1.336 1.960 1.211
C7 1.789 -0.348 1.227
O8 1.715 -1.326 1.909
C9 2.595 -0.253 -0.024
C10 1.681 -0.255 -1.222
C11 1.491 0.894 -1.952
C12 0.574 0.869 -3.025
C13 -0.121 -0.324 -3.336
C14 0.092 -1.437 -2.591
C15 0.999 -1.454 -1.498
H16 -2.267 -1.058 3.188
H17 -3.295 -1.000 1.784
H18 -3.035 0.463 2.751
H19 -0.924 -1.021 1.156
H20 -2.514 0.147 -0.322
H21 -0.926 0.924 -0.385
H22 -2.186 1.661 0.554
H23 -0.104 0.034 3.192
H24 -0.722 1.575 2.646
H25 3.180 0.688 -0.023
H26 3.304 -1.062 -0.014
H27 2.026 1.803 -1.726
H28 0.431 1.739 -3.620
H29 -0.794 -0.333 -4.154
H30 -0.439 -2.379 -2.825
H31 1.157 -2.279 -0.914

Forces:
C1 0.661 -0.001 0.324
C2 0.134 1.184 0.817
C3 0.478 -1.160 -0.083
C4 -0.700 -0.150 -2.191
C5 -1.693 -5.199 2.871
O6 1.620 4.839 -1.695
C7 -0.499 0.955 -1.095
O8 -0.054 -0.771 0.832
C9 1.130 0.977 -0.092
C10 0.251 -1.311 1.020
C11 -1.117 0.201 -1.468
C12 0.362 -1.090 0.677
C13 0.869 1.995 0.178
C14 0.376 -2.463 1.497
C15 -0.981 3.257 -2.573
H16 -0.025 0.032 0.022
H17 -0.555 -0.188 -0.297
H18 -0.094 0.051 -0.092
H19 0.297 -0.756 -0.377
H20 0.041 0.304 -0.004
H21 0.027 -0.020 -0.157
H22 -0.507 0.727 0.234
H23 0.521 -0.571 0.828
H24 -0.271 0.863 0.383
H25 -0.382 -0.415 0.102
H26 0.155 -0.467 -0.208
H27 0.036 0.000 0.127
H28 -0.143 0.541 -0.334
H29 -0.526 -0.035 -0.593
H30 0.291 0.681 0.084
H31 0.303 -2.011 1.263

Bond to hydrogen, length, relaxed length, force on H away from its neighbour:
C1–H16 1.091 1.090 -0.008
C1–H17 1.072 1.089 0.627
C1–H18 1.088 1.092 0.048
C2–H19 1.067 1.093 0.885
C3–H20 1.095 1.090 -0.185
C3–H21 1.087 1.090 0.110
C3–H22 1.065 1.092 0.899
C4–H23 1.058 1.092 1.086
C4–H24 1.064 1.090 0.969
C9–H25 1.108 1.088 -0.554
C9–H26 1.076 1.088 0.451
C11–H27 1.079 1.082 0.044
C12–H28 1.064 1.081 0.649
C13–H29 1.059 1.080 0.792
C14–H30 1.106 1.081 -0.737
C15–H31 1.023 1.083 2.389

# CC(=O)N[C@@H]1CC[C@@H]1CF

Energy above the relaxed shape: 2.810 eV

Positions:
C1 -0.746 -3.252 -0.524
C2 -1.143 -1.921 -0.107
O3 -2.242 -1.621 0.563
N4 -0.334 -0.875 -0.658
C5 -0.663 0.526 -0.266
C6 -0.199 1.615 -1.209
C7 0.283 2.440 -0.084
C8 0.196 1.242 0.908
C9 1.578 0.629 1.278
F10 2.154 0.471 -0.009
H11 -1.509 -3.919 -0.867
H12 -0.224 -3.864 0.450
H13 0.225 -3.166 -1.134
H14 0.536 -1.088 -0.976
H15 -1.614 0.675 0.095
H16 0.635 1.201 -1.788
H17 -0.983 2.014 -1.718
H18 -0.536 3.230 0.314
H19 1.225 2.995 -0.080
H20 -0.386 1.399 1.792
H21 2.098 1.333 1.889
H22 1.476 -0.624 1.694

Forces:
C1 4.576 -2.431 2.472
C2 -3.915 4.250 1.359
O3 4.858 -1.511 -2.698
N4 -5.574 0.489 3.066
C5 3.758 -1.146 0.852
C6 1.784 -1.889 0.157
C7 -1.276 2.829 3.456
C8 0.992 -1.233 -0.478
C9 -3.008 -3.628 -1.606
F10 0.890 0.116 0.800
H11 -0.323 0.033 -0.489
H12 -1.722 1.690 -2.171
H13 -1.888 -0.420 0.162
H14 2.790 -0.484 -0.995
H15 -2.407 -0.600 0.034
H16 -0.414 0.501 -0.320
H17 -1.778 1.123 -2.208
H18 1.707 -1.601 -1.198
H19 -0.089 -0.254 -0.453
H20 -0.276 0.146 0.590
H21 0.938 -0.077 0.405
H22 0.376 4.097 -0.736

Bond to hydrogen, length, relaxed length, force on H away from its neighbour:
C1–H11 1.070 1.086 0.367
C1–H12 1.263 1.089 -3.204
C1–H13 1.150 1.087 -1.712
N4–H14 0.950 1.003 2.995
C5–H15 1.028 1.086 2.152
C6–H16 1.096 1.089 -0.335
C6–H17 1.016 1.088 2.918
C7–H18 1.206 1.088 -2.604
C7–H19 1.093 1.088 -0.207
C8–H20 1.070 1.090 0.659
C9–H21 1.067 1.088 0.638
C9–H22 1.324 1.089 -4.137